## Computed isomers (gas phase, 298.15 K)

### C7H10OS (±0.19 kcal/mol)

isomer: relative enthalpy (kcal/mol)
CS[C@H]1C=C[C@H](O)C=C1: 0.0
CS[C@H]1C=C[C@@H](O)C=C1: 0.4

### C10H16N4O3S (±0.8 kcal/mol)

CN[C@@](N)(C(N)=O)c1ccc(N)cc1S(C)(=O)=O: 0.0
C[C@@H]1CSCC[C@@H]1[C@@H](N)Nc1nc(C(=O)O)no1: 14.5
CC(=O)[C@@H](O)[C@H]1C[C@](C)(S)Nc2nc(NO)[nH]c21: 34.4
CS[C@@]1(/C(=N\O)C(N)=O)C[C@@H]2CN[C@@H]2CN1C=O: 54.9
O=S(=O)(NC[C@@H]1CCON1)c1c[nH]c2c1CCN2: 72.2
CN1CC[C@@H](S(=O)(=O)Nc2cnno2)[C@H]2CC[C@H]21: 76.2

### C4H5NOS2 (±0.4 kcal/mol)

N#CCC(=O)SCS: 0.0
N#CCSC(=O)CS: 0.3
N#CCSSCC=O: 6.4

### C8H9F3O4 (±0.2 kcal/mol)

C=CO[C@@H](/C=C\OC(C)=O)OC(F)(F)F: 0.0
C=CO[C@@H](/C=C/OC(C)=O)OC(F)(F)F: 0.3